## Vibrations of NCCOCOCOC(F)(F)F, C5H10F3NO3, calculated (gas phase, harmonic)

Harmonic vibrations (cm^-1): 20, 31, 40, 52, 85, 146, 172, 221, 240, 292, 320, 374, 429, 443, 501, 511, 620, 635, 642, 690, 812, 875, 888, 908, 963, 998, 1038, 1074, 1106, 1148, 1154, 1183, 1192, 1202, 1240, 1276, 1284, 1316, 1331, 1363, 1393, 1398, 1419, 1438, 1475, 1488, 1516, 1528, 1534, 1669, 2996, 3049, 3059, 3064, 3076, 3102, 3131, 3166, 3501, 3586
Zero-point energy: 107.8 kcal/mol
Entropy at 298.15 K (vibrations below 60 cm^-1 counted as 60): 474.9 J/(mol K)
Rotational constants (GHz): 1.809, 0.396, 0.366